Geometry, calculated (isolated molecules, Å, at the energy minimum)

O=C(O)[C@@H]1C(=O)OC[C@H]1c1cccs1, C9H8O4S:

22
O=C(O)[C@@H]1C(=O)OC[C@H]1c1cccs1 C9H8O4S
O -0.0817 1.5024 -2.1355
C -0.9575 0.6894 -2.0408
O -1.8334 0.4590 -3.0188
C -1.1145 -0.1854 -0.8026
C -2.5598 -0.4100 -0.4049
O -3.4816 -0.6221 -1.1503
O -2.6936 -0.3331 0.9212
C -1.4045 -0.1625 1.5478
C -0.4695 0.3790 0.4621
C 0.9725 0.0404 0.6571
C 2.0497 0.8205 0.3442
C 3.2922 0.1749 0.5907
C 3.1359 -1.0883 1.0809
S 1.4824 -1.4978 1.2520
H -2.5651 -0.0857 -2.6712
H -0.6972 -1.1666 -1.0517
H -1.0844 -1.1363 1.9176
H -1.5346 0.5162 2.3843
H -0.5523 1.4656 0.4190
H 1.9456 1.8090 -0.0761
H 4.2548 0.6273 0.4118
H 3.8966 -1.7957 1.3632

Rotational constants (GHz): 1.107, 0.444, 0.354

COc1cc(CCO)c(N(C)/C=N\c2ccccc2Br)nn1, C15H17BrN4O2:

39
COc1cc(CCO)c(N(C)/C=N\c2ccccc2Br)nn1 C15H17BrN4O2
C 0.5102 -1.1833 4.3134
O 0.5492 -0.0514 3.4435
C 0.7553 -0.3094 2.1444
C 0.8033 0.7999 1.2831
C 0.9790 0.5560 -0.0537
C 1.0557 1.6285 -1.1020
C 0.3946 2.9377 -0.7298
O 1.2090 3.5999 0.2346
C 1.0796 -0.8098 -0.4095
N 1.2222 -1.1998 -1.7740
C 2.5992 -1.4672 -2.1748
C 0.2340 -1.9580 -2.3668
N -1.0229 -1.9718 -2.1582
C -1.6495 -1.1123 -1.2495
C -1.9522 -1.5281 0.0534
C -2.6389 -0.6992 0.9261
C -3.0678 0.5604 0.5137
C -2.8115 0.9777 -0.7849
C -2.1120 0.1452 -1.6511
Br -1.8015 0.7375 -3.4200
N 1.0823 -1.8046 0.4511
N 0.9133 -1.5594 1.7578
H 0.3232 -0.7752 5.3004
H 1.4562 -1.7188 4.2903
H -0.2847 -1.8652 4.0202
H 0.7161 1.7993 1.6805
H 0.6013 1.2512 -2.0170
H 2.1057 1.8297 -1.3332
H 0.2951 3.5503 -1.6283
H -0.6057 2.7479 -0.3300
H 0.8178 4.4537 0.4254
H 3.0275 -2.2919 -1.6022
H 3.1982 -0.5734 -2.0088
H 2.6259 -1.7027 -3.2357
H 0.6082 -2.5977 -3.1610
H -1.6107 -2.5038 0.3678
H -2.8417 -1.0383 1.9325
H -3.6086 1.2065 1.1899
H -3.1542 1.9400 -1.1375

Rotational constants (GHz): 0.336, 0.189, 0.186